Interaction energies of pyridine, c1ccncc1 and ethylene glycol, OCCO, N···H, computed (gas phase, molecules kept rigid in the shapes that they have in contact, zero with the same shapes far apart, from a machine-learned potential, ±0.1 kcal/mol):

{"distance_angstrom": 1.53, "energy_kcal_per_mol": -5.2}
{"distance_angstrom": 1.73, "energy_kcal_per_mol": -10.0}
{"distance_angstrom": 1.93, "energy_kcal_per_mol": -11.1}
{"distance_angstrom": 2.13, "energy_kcal_per_mol": -10.5}
{"distance_angstrom": 2.33, "energy_kcal_per_mol": -9.2}
{"distance_angstrom": 2.63, "energy_kcal_per_mol": -7.2}
{"distance_angstrom": 2.93, "energy_kcal_per_mol": -5.4}
{"distance_angstrom": 3.43, "energy_kcal_per_mol": -3.3}
{"distance_angstrom": 3.93, "energy_kcal_per_mol": -2.0}
{"distance_angstrom": 4.93, "energy_kcal_per_mol": -0.8}
{"distance_angstrom": 5.93, "energy_kcal_per_mol": -0.3}
{"distance_angstrom": 7.93, "energy_kcal_per_mol": -0.1}